**Bond strengths, calculated (gas phase, 298.15 K, ±0.6 kcal/mol)**

CC(=O)CC(=O)c1cccc(C#N)c1

bond,radicals formed,bond dissociation enthalpy (kcal/mol)
C-C,methyl radical ([CH3]) + N#Cc1cccc(C(=O)C[C]=O)c1,86.3
C-C,acetyl radical (C[C]=O) + [CH2]C(=O)c1cccc(C#N)c1,77.1
C-C,[CH2]C(C)=O + N#Cc1cccc([C]=O)c1,78.7
C-C,CC(=O)C[C]=O + N#Cc1c[c]ccc1,98.5
C-C,CC(=O)CC(=O)c1c[c]ccc1 + [C]#N,132.6
C-H,[CH2]C(=O)CC(=O)c1cccc(C#N)c1 + hydrogen atom ([H]),96.0
C-H,CC(=O)[CH]C(=O)c1cccc(C#N)c1 + hydrogen atom ([H]),92.7
C-H,CC(=O)CC(=O)c1[c]ccc(C#N)c1 + hydrogen atom ([H]),113.3
C-H,CC(=O)CC(=O)c1c[c]cc(C#N)c1 + hydrogen atom ([H]),113.6
C-H,CC(=O)CC(=O)c1cc[c]c(C#N)c1 + hydrogen atom ([H]),114.7
C-H,CC(=O)CC(=O)c1[c]c(C#N)ccc1 + hydrogen atom ([H]),114.7

CC(=O)CC(=O)c1cccc(C(C)(C)C)c1

bond,radicals formed,bond dissociation enthalpy (kcal/mol)
C-C,methyl radical ([CH3]) + CC(C)(C)c1cccc(C(=O)C[C]=O)c1,86.5
C-C,acetyl radical (C[C]=O) + [CH2]C(=O)c1cccc(C(C)(C)C)c1,78.3
C-C,[CH2]C(C)=O + CC(C)(C)c1cccc([C]=O)c1,78.5
C-C,CC(=O)C[C]=O + CC(C)(C)c1c[c]ccc1,99.8
C-C,CC(=O)CC(=O)c1c[c]ccc1 + tert-butyl radical (C[C](C)C),99.4
C-C,C[C](C)c1cccc(C(=O)CC(C)=O)c1 + methyl radical ([CH3]),76.1
C-H,[CH2]C(=O)CC(=O)c1cccc(C(C)(C)C)c1 + hydrogen atom ([H]),96.5
C-H,CC(=O)[CH]C(=O)c1cccc(C(C)(C)C)c1 + hydrogen atom ([H]),92.7
C-H,CC(=O)CC(=O)c1[c]ccc(C(C)(C)C)c1 + hydrogen atom ([H]),113.5
C-H,CC(=O)CC(=O)c1c[c]cc(C(C)(C)C)c1 + hydrogen atom ([H]),112.4
C-H,CC(=O)CC(=O)c1cc[c]c(C(C)(C)C)c1 + hydrogen atom ([H]),111.5
C-H,[CH2]C(C)(C)c1cccc(C(=O)CC(C)=O)c1 + hydrogen atom ([H]),102.5
C-H,CC(=O)CC(=O)c1[c]c(C(C)(C)C)ccc1 + hydrogen atom ([H]),111.1

CC(=O)CC(=O)c1cccc(C(C)=O)c1

bond,radicals formed,bond dissociation enthalpy (kcal/mol)
C-C,methyl radical ([CH3]) + CC(=O)c1cccc(C(=O)C[C]=O)c1,86.5
C-C,acetyl radical (C[C]=O) + [CH2]C(=O)c1cccc(C(C)=O)c1,77.8
C-C,[CH2]C(C)=O + CC(=O)c1cccc([C]=O)c1,78.8
C-C,CC(=O)C[C]=O + CC(=O)c1c[c]ccc1,99.5
C-C,CC(=O)CC(=O)c1c[c]ccc1 + acetyl radical (C[C]=O),98.3
C-C,CC(=O)CC(=O)c1cccc([C]=O)c1 + methyl radical ([CH3]),86.2
C-H,[CH2]C(=O)CC(=O)c1cccc(C(C)=O)c1 + hydrogen atom ([H]),95.9
C-H,CC(=O)[CH]C(=O)c1cccc(C(C)=O)c1 + hydrogen atom ([H]),93.0
C-H,CC(=O)CC(=O)c1[c]ccc(C(C)=O)c1 + hydrogen atom ([H]),113.4
C-H,CC(=O)CC(=O)c1c[c]cc(C(C)=O)c1 + hydrogen atom ([H]),112.8
C-H,CC(=O)CC(=O)c1cc[c]c(C(C)=O)c1 + hydrogen atom ([H]),113.3
C-H,[CH2]C(=O)c1cccc(C(=O)CC(C)=O)c1 + hydrogen atom ([H]),96.2
C-H,CC(=O)CC(=O)c1[c]c(C(C)=O)ccc1 + hydrogen atom ([H]),111.7

CC(=O)CC(=O)c1cccc(C(F)(F)F)c1

bond,radicals formed,bond dissociation enthalpy (kcal/mol)
C-C,methyl radical ([CH3]) + O=[C]CC(=O)c1cccc(C(F)(F)F)c1,86.2
C-C,acetyl radical (C[C]=O) + [CH2]C(=O)c1cccc(C(F)(F)F)c1,77.2
C-C,[CH2]C(C)=O + O=[C]c1cccc(C(F)(F)F)c1,78.5
C-C,CC(=O)C[C]=O + FC(F)(F)c1c[c]ccc1,98.8
C-C,CC(=O)CC(=O)c1c[c]ccc1 + F[C](F)F,109.8
C-F,CC(=O)CC(=O)c1cccc([C](F)F)c1 + fluorine atom ([F]),119.1
C-H,[CH2]C(=O)CC(=O)c1cccc(C(F)(F)F)c1 + hydrogen atom ([H]),96.0
C-H,CC(=O)[CH]C(=O)c1cccc(C(F)(F)F)c1 + hydrogen atom ([H]),92.6
C-H,CC(=O)CC(=O)c1[c]ccc(C(F)(F)F)c1 + hydrogen atom ([H]),113.3
C-H,CC(=O)CC(=O)c1c[c]cc(C(F)(F)F)c1 + hydrogen atom ([H]),113.6
C-H,CC(=O)CC(=O)c1cc[c]c(C(F)(F)F)c1 + hydrogen atom ([H]),114.3
C-H,CC(=O)CC(=O)c1[c]c(C(F)(F)F)ccc1 + hydrogen atom ([H]),114.3

CC(=O)CC(=O)c1cccc(C2CC2)c1

bond,radicals formed,bond dissociation enthalpy (kcal/mol)
C-C,methyl radical ([CH3]) + O=[C]CC(=O)c1cccc(C2CC2)c1,85.3
C-C,acetyl radical (C[C]=O) + [CH2]C(=O)c1cccc(C2CC2)c1,76.9
C-C,[CH2]C(C)=O + O=[C]c1cccc(C2CC2)c1,77.3
C-C,CC(=O)C[C]=O + [c]1cccc(C2CC2)c1,98.7
C-C,CC(=O)CC(=O)c1c[c]ccc1 + [CH]1CC1,112.4
C-H,[CH2]C(=O)CC(=O)c1cccc(C2CC2)c1 + hydrogen atom ([H]),96.4
C-H,CC(=O)[CH]C(=O)c1cccc(C2CC2)c1 + hydrogen atom ([H]),91.8
C-H,CC(=O)CC(=O)c1[c]ccc(C2CC2)c1 + hydrogen atom ([H]),113.4
C-H,CC(=O)CC(=O)c1c[c]cc(C2CC2)c1 + hydrogen atom ([H]),112.0
C-H,CC(=O)CC(=O)c1cc[c]c(C2CC2)c1 + hydrogen atom ([H]),111.6
C-H,CC(=O)CC(=O)c1cccc([C]2CC2)c1 + hydrogen atom ([H]),97.3
C-H,CC(=O)CC(=O)c1cccc(C2[CH]C2)c1 + hydrogen atom ([H]),107.2
C-H,CC(=O)CC(=O)c1[c]c(C2CC2)ccc1 + hydrogen atom ([H]),110.7

CC(=O)CC(=O)c1cccc(C=O)c1

bond,radicals formed,bond dissociation enthalpy (kcal/mol)
C-C,methyl radical ([CH3]) + O=[C]CC(=O)c1cccc(C=O)c1,86.1
C-C,acetyl radical (C[C]=O) + [CH2]C(=O)c1cccc(C=O)c1,77.2
C-C,[CH2]C(C)=O + O=[C]c1cccc(C=O)c1,78.5
C-C,CC(=O)C[C]=O + O=Cc1c[c]ccc1,98.8
C-C,CC(=O)CC(=O)c1c[c]ccc1 + formyl radical ([CH]=O),98.7
C-H,[CH2]C(=O)CC(=O)c1cccc(C=O)c1 + hydrogen atom ([H]),96.0
C-H,CC(=O)[CH]C(=O)c1cccc(C=O)c1 + hydrogen atom ([H]),92.6
C-H,CC(=O)CC(=O)c1[c]ccc(C=O)c1 + hydrogen atom ([H]),113.1
C-H,CC(=O)CC(=O)c1c[c]cc(C=O)c1 + hydrogen atom ([H]),113.0
C-H,CC(=O)CC(=O)c1cc[c]c(C=O)c1 + hydrogen atom ([H]),114.3
C-H,CC(=O)CC(=O)c1cccc([C]=O)c1 + hydrogen atom ([H]),91.4
C-H,CC(=O)CC(=O)c1[c]c(C=O)ccc1 + hydrogen atom ([H]),113.5

CC(=O)CC(=O)c1cccc(NC(C)=O)c1

bond,radicals formed,bond dissociation enthalpy (kcal/mol)
C-C,methyl radical ([CH3]) + CC(=O)Nc1cccc(C(=O)C[C]=O)c1,86.0
C-C,acetyl radical (C[C]=O) + [CH2]C(=O)c1cccc(NC(C)=O)c1,77.4
C-C,[CH2]C(C)=O + CC(=O)Nc1cccc([C]=O)c1,78.5
C-C,CC(=O)C[C]=O + CC(=O)Nc1c[c]ccc1,99.6
C-N,CC(=O)CC(=O)c1c[c]ccc1 + CC([NH])=O,110.3
C-N,CC(=O)CC(=O)c1cccc([NH])c1 + acetyl radical (C[C]=O),84.1
C-C,CC(=O)CC(=O)c1cccc(N[C]=O)c1 + methyl radical ([CH3]),88.4
C-H,[CH2]C(=O)CC(=O)c1cccc(NC(C)=O)c1 + hydrogen atom ([H]),95.9
C-H,CC(=O)[CH]C(=O)c1cccc(NC(C)=O)c1 + hydrogen atom ([H]),92.4
C-H,CC(=O)CC(=O)c1[c]ccc(NC(C)=O)c1 + hydrogen atom ([H]),113.8
C-H,CC(=O)CC(=O)c1c[c]cc(NC(C)=O)c1 + hydrogen atom ([H]),112.7
C-H,CC(=O)CC(=O)c1cc[c]c(NC(C)=O)c1 + hydrogen atom ([H]),113.4
N-H,CC(=O)CC(=O)c1cccc([N]C(C)=O)c1 + hydrogen atom ([H]),97.8
C-H,[CH2]C(=O)Nc1cccc(C(=O)CC(C)=O)c1 + hydrogen atom ([H]),98.2
C-H,CC(=O)CC(=O)c1[c]c(NC(C)=O)ccc1 + hydrogen atom ([H]),111.2

CC(=O)CC(=O)c1cccc(S(C)(=O)=O)c1

bond,radicals formed,bond dissociation enthalpy (kcal/mol)
C-C,methyl radical ([CH3]) + CS(=O)(=O)c1cccc(C(=O)C[C]=O)c1,86.1
C-C,acetyl radical (C[C]=O) + [CH2]C(=O)c1cccc(S(C)(=O)=O)c1,77.6
C-C,[CH2]C(C)=O + CS(=O)(=O)c1cccc([C]=O)c1,79.5
C-C,CC(=O)C[C]=O + CS(=O)(=O)c1c[c]ccc1,99.4
C-S,CC(=O)CC(=O)c1c[c]ccc1 + C[S](=O)=O,82.9
C-S,CC(=O)CC(=O)c1cccc([S](=O)=O)c1 + methyl radical ([CH3]),72.9
C-H,[CH2]C(=O)CC(=O)c1cccc(S(C)(=O)=O)c1 + hydrogen atom ([H]),96.1
C-H,CC(=O)[CH]C(=O)c1cccc(S(C)(=O)=O)c1 + hydrogen atom ([H]),93.3
C-H,CC(=O)CC(=O)c1[c]ccc(S(C)(=O)=O)c1 + hydrogen atom ([H]),114.1
C-H,CC(=O)CC(=O)c1c[c]cc(S(C)(=O)=O)c1 + hydrogen atom ([H]),113.3
C-H,CC(=O)CC(=O)c1cc[c]c(S(C)(=O)=O)c1 + hydrogen atom ([H]),115.3
C-H,[CH2]S(=O)(=O)c1cccc(C(=O)CC(C)=O)c1 + hydrogen atom ([H]),104.5
C-H,CC(=O)CC(=O)c1[c]c(S(C)(=O)=O)ccc1 + hydrogen atom ([H]),113.1